# Calculated dissociation curves of [C-]#[N+]CC(C)=O and COC, C···O (isolated molecules, molecules kept rigid in the shapes that they have in contact, zero with the same shapes far apart, ±0.4 kJ/mol)

| distance (Å) | energy (kJ/mol) |
| --- | --- |
| 2.43 | -15 |
| 2.63 | -26 |
| 2.83 | -29 |
| 3.03 | -27 |
| 3.23 | -24 |
| 3.53 | -19 |
| 3.83 | -14 |
| 4.33 | -8 |
| 4.83 | -5 |
| 5.83 | -2 |
| 6.83 | -1 |
| 8.83 | 0 |